# Computed tautomeric equilibria (gas phase, 298.15 K, ±3 kJ/mol)

| tautomer A | tautomer B | ΔH (A to B) (kJ/mol) | ΔG (A to B) (kJ/mol) |
| --- | --- | --- | --- |
| C#Cc1ccc2ccc(NC(C)=O)cc2n1 | C#Cc1ccc2ccc(NC(=C)O)cc2n1 | 99.5 | 102.6 |
| C#Cc1ccc2ccc(NC(C)=O)cc2n1 | C#Cc1ccc2ccc(=NC(C)=O)cc-2[nH]1 | 106.3 | 106.5 |
| C#Cc1ccc2ccc(NC(C)=O)cc2n1 | C#Cc1ccc2ccc(=NC(=C)O)cc-2[nH]1 | 179.0 | 182.0 |
| C#Cc1ccc2ccc(NC(C)=O)cc2n1 | C#Cc1ccc2ccc(N=C(C)O)cc2n1 | 40.1 | 42.3 |